Tautomers, computed (gas phase, 298.15 K, ±0.5 kcal/mol):

tautomer A             tautomer B             ΔH (A to B) (kcal/mol)  ΔG (A to B) (kcal/mol)
c1ncc2nnnc-2[nH]1      c1ncc2nn[nH]c2n1       -14.2                   -14.2
c1ncc2[nH]nnc2n1       c1ncc2nn[nH]c2n1       -3.9                    -3.9
c1nc2nnnc-2c[nH]1      c1ncc2nn[nH]c2n1       -17.3                   -17.3
c1ncc2n[nH]nc2n1       c1ncc2nn[nH]c2n1       -3.0                    -3.2
CC(O)=NCNC(=O)C=C(O)O  CC(=O)NCNC(=O)CC(=O)O  -19.6                   -21.8
CC(=O)NCNC(=O)C=C(O)O  CC(=O)NCNC(=O)CC(=O)O  -7.6                    -8.5
C=C(O)NCNC(=O)CC(=O)O  CC(=O)NCNC(=O)CC(=O)O  -26.7                   -27.5
CC(O)=NCN=C(O)CC(=O)O  CC(=O)NCNC(=O)CC(=O)O  -26.0                   -27.0
CC(CN)N=C(O)c1ccccc1   CC(CN)NC(=O)c1ccccc1   -10.5                   -11.2